**Geometry (computed, isolated molecules, Å, at the energy minimum)**

**CO[C@@]1(F)C[C@@H](C)[C@@H](Cl)[C@](Br)(C#N)N1C(=O)CC=O, C11H13BrClFN2O3**

32
CO[C@@]1(F)C[C@@H](C)[C@@H](Cl)[C@](Br)(C#N)N1C(=O)CC=O C11H13BrClFN2O3
C 1.3326 1.5051 -1.5776
O 1.6551 0.1879 -1.1244
C 0.8894 -0.2843 -0.0752
F 1.4232 -1.5364 0.1750
C 1.0799 0.5178 1.1996
C -0.0474 0.3530 2.1974
C 0.2071 1.1336 3.4760
C -1.3348 0.7667 1.4985
Cl -1.2330 2.4566 0.9335
C -1.6369 -0.2254 0.3578
Br -3.1532 0.4658 -0.6811
C -2.1272 -1.4458 1.0285
N -2.4531 -2.3348 1.6930
N -0.4962 -0.5021 -0.5006
C -0.7387 -1.5110 -1.4630
O -1.8190 -2.0477 -1.5052
C 0.3276 -1.8853 -2.4648
C 0.4108 -0.9119 -3.6103
O -0.2787 0.0694 -3.7271
H 1.8259 1.6137 -2.5369
H 1.7114 2.2584 -0.8889
H 0.2585 1.6182 -1.7118
H 1.1852 1.5713 0.9575
H 2.0267 0.1732 1.6107
H -0.1607 -0.7058 2.4494
H 1.1168 0.7759 3.9559
H 0.3242 2.1957 3.2663
H -0.6173 1.0099 4.1772
H -2.1868 0.7346 2.1726
H 1.3186 -1.9966 -2.0358
H 0.0244 -2.8509 -2.8727
H 1.1655 -1.1686 -4.3731

Rotational constants (GHz): 0.351, 0.305, 0.245

**CO[C@@]1(F)C[C@H](C)[C@@H](Cl)[C@@](Br)(C#N)N1C(=O)CC=O, C11H13BrClFN2O3**

32
CO[C@@]1(F)C[C@H](C)[C@@H](Cl)[C@@](Br)(C#N)N1C(=O)CC=O C11H13BrClFN2O3
C -2.8116 -0.2995 -0.4819
O -1.5090 0.1779 -0.8235
C -0.5283 0.0319 0.1231
F -0.9437 0.6556 1.3032
C -0.2252 -1.4173 0.4366
C 0.9365 -1.6085 1.4176
C 0.4573 -1.8836 2.8366
C 1.8518 -0.3841 1.3999
Cl 3.4533 -0.8509 2.0056
C 1.9500 0.2575 0.0015
Br 3.1487 1.8051 0.1499
C 2.5310 -0.6850 -0.9659
N 2.9239 -1.5145 -1.6695
N 0.6311 0.7243 -0.3858
C 0.5474 1.5635 -1.5181
O 1.4320 1.5675 -2.3380
C -0.6162 2.5219 -1.6143
C -1.5461 2.1349 -2.7415
O -2.7439 2.2430 -2.6777
H -2.8566 -1.3848 -0.5566
H -3.4775 0.1483 -1.2116
H -3.0908 0.0250 0.5172
H -1.1296 -1.8703 0.8380
H -0.0059 -1.8904 -0.5205
H 1.5302 -2.4536 1.0690
H -0.1742 -1.0689 3.1908
H -0.1230 -2.8047 2.8654
H 1.3007 -1.9927 3.5157
H 1.4754 0.3923 2.0633
H -1.1769 2.6296 -0.6930
H -0.1612 3.4777 -1.8866
H -1.0498 1.7530 -3.6490

Rotational constants (GHz): 0.413, 0.252, 0.188